# Vibrations, calculated (gas phase, harmonic)

## OCCc1cccc(OC(F)(F)F)c1, C9H9F3O2

Frequencies (harmonic, cm-1): 17, 36, 70, 96, 118, 166, 228, 244, 303, 340, 346, 399, 432, 440, 473, 528, 531, 618, 634, 640, 711, 713, 749, 802, 864, 882, 897, 918, 949, 994, 995, 1019, 1062, 1094, 1111, 1180, 1194, 1202, 1210, 1228, 1254, 1277, 1302, 1335, 1358, 1367, 1389, 1424, 1483, 1487, 1515, 1533, 1644, 1656, 3012, 3048, 3102, 3110, 3187, 3202, 3218, 3220, 3818
Zero-point energy: 4.672 eV
Entropy at 298.15 K (vibrations below 60 cm^-1 counted as 60): 468.7 J/(mol K)
Rotational constants (GHz): 1.183, 0.396, 0.334

## OCc1cccc(-c2ccc(Cl)cc2)c1, C13H11ClO

Frequencies (harmonic, cm-1): 27, 52, 58, 81, 154, 175, 219, 248, 260, 281, 331, 404, 417, 428, 455, 487, 509, 561, 609, 644, 672, 712, 731, 753, 798, 842, 848, 881, 917, 932, 969, 985, 994, 1016, 1033, 1040, 1066, 1076, 1121, 1122, 1124, 1187, 1196, 1202, 1240, 1265, 1287, 1310, 1323, 1334, 1348, 1423, 1456, 1474, 1517, 1520, 1540, 1612, 1637, 1646, 1658, 3002, 3041, 3172, 3184, 3189, 3191, 3202, 3204, 3213, 3214, 3863
Zero-point energy: 5.559 eV
Entropy at 298.15 K (vibrations below 60 cm^-1 counted as 60): 481.0 J/(mol K)
Rotational constants (GHz): 1.320, 0.229, 0.199

## OCc1cccc(-c2ccco2)c1, C11H10O2

Frequencies (harmonic, cm-1): 30, 42, 97, 115, 173, 245, 271, 320, 347, 404, 447, 454, 531, 604, 615, 680, 692, 707, 746, 799, 821, 856, 880, 900, 911, 928, 942, 995, 997, 1014, 1034, 1067, 1078, 1113, 1120, 1187, 1188, 1211, 1221, 1256, 1300, 1320, 1347, 1375, 1413, 1424, 1485, 1505, 1514, 1546, 1616, 1645, 1660, 3024, 3088, 3175, 3191, 3195, 3214, 3260, 3270, 3293, 3831
Zero-point energy: 5.005 eV
Entropy at 298.15 K (vibrations below 60 cm^-1 counted as 60): 435.4 J/(mol K)
Rotational constants (GHz): 1.631, 0.477, 0.374